**Calculated electron affinities of radicals (isolated molecules, 298.15 K, from a machine-learned potential, ±0.4 kcal/mol)**

| radical | anion | electron affinity (kcal/mol) |
| --- | --- | --- |
| [N-]=[N+]=CC(=O)[CH]CO | [N-]=[N+]=CC(=O)[CH-]CO | 53.1 |
| [N-]=[N+]=CC(=O)CC[O] | [N-]=[N+]=CC(=O)CC[O-] | 51.9 |
| [N-]=[N+]=CC(=O)[CH]O | [N-]=[N+]=CC(=O)[CH-]O | 36.6 |
| [N-]=[N+]=CC(=O)C[O] | [N-]=[N+]=CC(=O)C[O-] | 51.9 |